## Calculated isomers (gas phase, 298.15 K)

### C9H12ClNSi (±0.9 kJ/mol)

isomer: relative enthalpy (kJ/mol)
C/N=C(\[SiH3])Cc1ccc(Cl)cc1: 0.0
C/N=C(/[SiH3])Cc1ccc(Cl)cc1: 9.9

### C15H25N3O4 (±1.3 kJ/mol)

C=C[C@H]1C[C@H](C(N)=O)N[C@H]2[C@H]1[C@@H](NC(C)=O)[C@@H](OC)C[C@@H]2O: 0.0
C=C[C@H]1C[C@H](C(N)=O)N[C@H]2[C@H]1[C@@H](NC(C)=O)[C@H](OC)C[C@H]2O: 19.2
C=C[C@H]1C[C@@H](C(N)=O)N[C@H]2[C@H]1[C@@H](NC(C)=O)[C@@H](OC)C[C@@H]2O: 27.1
C=C[C@H]1C[C@H](C(N)=O)N[C@H]2[C@H]1[C@H](NC(C)=O)[C@@H](OC)C[C@H]2O: 32.4

### C7H18N2OSi (±0.9 kJ/mol)

CO/C(CN)=N/C[Si](C)(C)C: 0.0
CO/C(CN)=N\C[Si](C)(C)C: 12.2

### C4H6N2 (±0.7 kJ/mol)

C/C=N/CC#N: 0.0
C/C=N\CC#N: 10.7